Isomers of C13H17BN4O2 (computed, gas phase, 298.15 K, machine-learned potential, ±0.3 kcal/mol)

isomer: ΔH relative to the lowest isomer listed (kcal/mol)
C[C@H](C[C@H](C)c1ccncc1)c1nncc(B(O)O)n1: 0.0
C[C@@H](C[C@H](C)c1nncc(B(O)O)n1)c1ccncc1: 0.4